Computed geometry (gas phase, Å, at the energy minimum)

21
C7H9NO4
O 1.0714 -0.1336 1.8907
H -1.0286 1.5733 1.7269
C 2.9051 -0.2442 -0.7547
H 3.0839 -1.2385 -1.1663
C -1.5589 0.8352 -0.3015
C -1.0951 0.6645 1.1399
H 3.0152 -0.3183 0.3272
H -0.8985 -0.1780 -2.1124
H -2.6397 0.9270 -0.3790
C 0.2528 -0.0665 1.0148
C -0.9828 -0.3772 -1.0479
O 1.2497 1.0899 -1.8446
C 1.5062 0.1769 -1.0941
H 0.6794 -1.6571 -0.3420
O -1.8868 -1.4428 1.7066
H 3.6179 0.4601 -1.1708
H -1.1066 1.7475 -0.6889
O -2.9164 0.2820 2.5330
N -2.0398 -0.2381 1.8688
C 0.3836 -0.6108 -0.4096
H -1.6119 -1.2514 -0.8962

Structure: CC(=O)[C@@H]1CC[C@@H]([N+](=O)[O-])C1=O